# Calculated conformers of CO[C@H]1C(=O)NC(=O)[C@@H]1NC(C)=O (gas phase, atoms numbered as in the SMILES, hydrogens last, machine-learned potential, ±0.4 kJ/mol)

| conformer | shape | relative energy (kJ/mol) |
| --- | --- | --- |
| 1 | C1-O2-C3-C4 81°; C7-C9-N10-C11 -52°; C9-N10-C11-C12 171° | 0.00 |
| 2 | C1-O2-C3-C4 165°; C7-C9-N10-C11 -52°; C9-N10-C11-C12 171° | 9.26 |
| 3 | C1-O2-C3-C4 -49°; C7-C9-N10-C11 -52°; C9-N10-C11-C12 173° | 10.48 |
| 4 | C1-O2-C3-C4 94°; C7-C9-N10-C11 -173°; C9-N10-C11-C12 -171° | 10.87 |
| 5 | C1-O2-C3-C4 162°; C7-C9-N10-C11 139°; C9-N10-C11-C12 -170° | 11.93 |